**Heats of reaction (computed, isolated molecules, 298.15 K, machine-learned potential, ±0.7 kcal/mol)**

| reaction | type | heat of reaction (kcal/mol) |
| --- | --- | --- |
| N#CCC(=O)C(=O)CC(=O)O + C -> CC(=O)CC#N + O=CCC(=O)O | exchange of groups with methane | 3.9 |
| N#CCC(=O)C(=O)CC(=O)O + C#N -> N#CCC(=O)C(O)(C#N)CC(=O)O | addition of hydrogen cyanide to the carbonyl group | -12.9 |
| N#CCC(=O)C(=O)CC(=O)O + CN -> CNC(=O)CC(=O)C(=O)CC#N + O | condensation of the acid with methylamine | -8.7 |
| N#CCC(=O)C(=O)CC(=O)O + C -> CC(=O)CC(=O)O + N#CCC=O | exchange of groups with methane | 4.5 |
| N#CCC(=O)C(=O)CC(=O)O + CN -> CN=C(CC#N)C(=O)CC(=O)O + O | imine formation with methylamine | -6.6 |
| N#CCC(=O)C(=O)CC(=O)O + O -> N#CCC(=O)C(O)(O)CC(=O)O | hydration of the carbonyl group | -10.2 |
| N#CCC(=O)C(=O)CC(=O)O + ClCl -> N#CC(Cl)C(=O)C(=O)CC(=O)O + Cl | chlorination of a saturated carbon | -18.9 |
| N#CCC(=O)C(=O)CC(=O)O + O -> N#CCC(O)(O)C(=O)CC(=O)O | hydration of the carbonyl group | -10.8 |